## Geometry and vibrations of OC/C=C/C=C\C=C\CF, C8H11FO (calculated, isolated molecules, Å, at the energy minimum)

Harmonic vibrations (cm^-1): 51, 56, 62, 138, 153, 163, 207, 245, 261, 317, 323, 352, 466, 638, 642, 672, 732, 809, 847, 933, 950, 962, 995, 1000, 1018, 1044, 1057, 1125, 1130, 1177, 1212, 1243, 1273, 1279, 1296, 1316, 1345, 1384, 1418, 1425, 1454, 1502, 1509, 1633, 1700, 1705, 3003, 3038, 3072, 3079, 3142, 3147, 3151, 3167, 3181, 3200, 3835
Zero-point energy: 456.0 kJ/mol
Entropy at 298.15 K (vibrations below 60 cm^-1 counted as 60): 444.1 J/(mol K)
Rotational constants (GHz): 2.179, 0.474, 0.392

21
OC/C=C/C=C\C=C\CF
H 1.50 2.65 3.59
C 1.15 2.83 2.57
H 1.36 -0.82 -3.04
C -1.30 0.30 1.03
H -0.92 2.20 2.89
C -0.11 1.08 1.30
F 2.20 2.54 1.71
H 0.93 3.90 2.46
C -1.44 -0.64 0.08
C 0.38 -2.47 -2.78
H -2.15 0.51 1.67
H 0.67 -3.50 -2.56
H 0.77 0.91 0.69
H 0.56 -0.59 -0.82
O 1.58 -1.72 -2.79
C -0.42 -1.06 -0.87
C -0.05 2.01 2.26
H -0.08 -2.49 -3.78
C -0.63 -2.01 -1.78
H -2.40 -1.14 -0.00
H -1.60 -2.50 -1.83